**Bond dissociation enthalpy by substituent, computed (isolated molecules, 298.15 K, machine-learned potential, ±2 kJ/mol)**

substituent,molecule,product,bond dissociation enthalpy (kJ/mol)
H,NC(=O)Nc1ccc(N)cc1,[NH]C(=O)Nc1ccc(N)cc1 + [H],441
ethyl,CCNC(=O)Nc1ccc(N)cc1,CC[N]C(=O)Nc1ccc(N)cc1 + [H],417
benzyl,Nc1ccc(NC(=O)NCc2ccccc2)cc1,Nc1ccc(NC(=O)[N]Cc2ccccc2)cc1 + [H],416
nitro,Nc1ccc(NC(=O)N[N+](=O)[O-])cc1,Nc1ccc(NC(=O)[N][N+](=O)[O-])cc1 + [H],422
methoxy,CONC(=O)Nc1ccc(N)cc1,CO[N]C(=O)Nc1ccc(N)cc1 + [H],357
phenoxy,Nc1ccc(NC(=O)NOc2ccccc2)cc1,Nc1ccc(NC(=O)[N]Oc2ccccc2)cc1 + [H],361

substituent,molecule,product,bond dissociation enthalpy (kJ/mol)
H,CCCC(=O)OO,[CH2]CCC(=O)OO + [H],427
carboxy,O=C(O)CCCC(=O)OO,O=C(O)[CH]CCC(=O)OO + [H],394
methylthio,CSCCCC(=O)OO,CS[CH]CCC(=O)OO + [H],391
methylsulfonyl,CS(=O)(=O)CCCC(=O)OO,CS(=O)(=O)[CH]CCC(=O)OO + [H],422
fluoro,O=C(CCCF)OO,O=C(CC[CH]F)OO + [H],419
cyclopropyl,O=C(CCCC1CC1)OO,O=C(CC[CH]C1CC1)OO + [H],404
vinyl,C=CCCCC(=O)OO,C=C[CH]CCC(=O)OO + [H],360
hydroxymethyl,O=C(CCCCO)OO,O=C(CC[CH]CO)OO + [H],415

substituent,molecule,product,bond dissociation enthalpy (kJ/mol)
hydroxy,NC(O)Cc1cccs1,N[CH]O + [CH2]c1cccs1,308
isopropenyl,C=C(C)C(N)Cc1cccs1,C=C(C)[CH]N + [CH2]c1cccs1,237
2-furyl,NC(Cc1cccs1)c1ccco1,N[CH]c1ccco1 + [CH2]c1cccs1,236
4-chlorophenyl,NC(Cc1cccs1)c1ccc(Cl)cc1,N[CH]c1ccc(Cl)cc1 + [CH2]c1cccs1,243
trifluoromethoxy,NC(Cc1cccs1)OC(F)(F)F,N[CH]OC(F)(F)F + [CH2]c1cccs1,321
mercapto,NC(S)Cc1cccs1,N[CH]S + [CH2]c1cccs1,281
H,NCCc1cccs1,[CH2]N + [CH2]c1cccs1,287